Computed reaction energies (isolated molecules, 298.15 K, machine-learned potential, ±2 kJ/mol)

| reaction | ΔH (kJ/mol) |
| --- | --- |
| CC(CCl)N=[N+]=[N-] ⇌ C=C(C)N=[N+]=[N-] + Cl | 42 |
| CC(CCl)N=[N+]=[N-] + [H][H] ⇌ CC(N)CCl + N#N | -326 |
| CC(CCl)N=[N+]=[N-] + ClCl ⇌ CC(N=[N+]=[N-])C(Cl)Cl + Cl | -112 |
| CC(CCl)N=[N+]=[N-] + C#C ⇌ CC(CCl)n1ccnn1 | -275 |
| CC(CCl)N=[N+]=[N-] + ClCl ⇌ [N-]=[N+]=NC(CCl)CCl + Cl | -111 |
| CC(CCl)N=[N+]=[N-] + C ⇌ CCCl + CCN=[N+]=[N-] | 19 |
| CC(CCl)N=[N+]=[N-] + O ⇌ CC(CO)N=[N+]=[N-] + Cl | 17 |